Computed conformers of CS(=O)(=O)C[C@H](O)CN[N+](=O)[O-] (isolated molecules, atoms numbered as in the SMILES, hydrogens last, from a machine-learned potential, ±0.4 kJ/mol)

conformer	shape	relative energy (kJ/mol)
1	C1-S2-C5-C6 170°; S2-C5-C6-O7 -72°; C5-C6-O7-H19 52°; C5-C6-C8-N9 66°; C6-C8-N9-N10 -81°; hydrogen bond O7-H···O3 1.98 Å	0.0
2	C1-S2-C5-C6 -62°; S2-C5-C6-O7 67°; C5-C6-O7-H19 -172°; C5-C6-C8-N9 82°; C6-C8-N9-N10 72°; hydrogen bond O7-H···O12 2.06 Å; hydrogen bond N9-H···O4 1.94 Å	4.0
3	C1-S2-C5-C6 169°; S2-C5-C6-O7 -73°; C5-C6-O7-H19 54°; C5-C6-C8-N9 64°; C6-C8-N9-N10 -179°; hydrogen bond O7-H···O3 1.99 Å	4.5
4	C1-S2-C5-C6 62°; S2-C5-C6-O7 -172°; C5-C6-O7-H19 -85°; C5-C6-C8-N9 31°; C6-C8-N9-N10 61°; hydrogen bond O7-H···O12 1.95 Å; hydrogen bond N9-H···O4 2.13 Å	11.4